## Geometry and vibrations (calculated, gas phase, Å, at the energy minimum)

### CC(C)(C)C/C=C/C=O, C8H14O

23
CC(C)(C)C/C=C/C=O C8H14O
C -1.84 -1.66 0.41
C -0.90 -0.46 0.43
C -0.68 -0.02 1.87
C -1.53 0.69 -0.37
C 0.43 -0.88 -0.23
C 1.47 0.19 -0.28
C 1.96 0.72 -1.41
C 2.98 1.77 -1.35
O 3.46 2.31 -2.33
H -2.02 -2.00 -0.62
H -2.80 -1.41 0.85
H -1.41 -2.50 0.97
H -1.63 0.21 2.35
H -0.05 0.87 1.93
H -0.19 -0.81 2.45
H -1.69 0.40 -1.41
H -0.89 1.57 -0.36
H -2.49 0.96 0.06
H 0.23 -1.24 -1.24
H 0.83 -1.73 0.34
H 1.86 0.56 0.66
H 1.63 0.40 -2.39
H 3.29 2.06 -0.34

Vibrational wavenumbers, cm⁻¹: 41, 57, 132, 162, 204, 240, 268, 279, 290, 330, 337, 382, 409, 464, 503, 583, 742, 829, 907, 933, 952, 954, 962, 1002, 1023, 1035, 1058, 1104, 1139, 1194, 1235, 1275, 1286, 1322, 1330, 1356, 1404, 1405, 1420, 1431, 1480, 1487, 1491, 1493, 1512, 1515, 1524, 1690, 1749, 2918, 3017, 3024, 3026, 3030, 3071, 3100, 3102, 3103, 3106, 3107, 3112, 3136, 3178
Zero-point energy: 5.514 eV
Entropy at 298.15 K (vibrations below 60 cm^-1 counted as 60): 423.4 J/(mol K)
Rotational constants (GHz): 3.824, 0.650, 0.646

### CC(C)(C)C/C=C\C=O, C8H14O

23
CC(C)(C)C/C=C\C=O C8H14O
C 0.54 -1.60 -1.16
C 0.27 -0.12 -0.92
C 0.06 0.58 -2.26
C 1.47 0.51 -0.20
C -1.00 0.07 -0.07
C -1.01 -0.68 1.22
C -0.84 -0.18 2.46
C -0.62 1.24 2.77
O -0.46 1.64 3.90
H -0.32 -2.09 -1.62
H 1.39 -1.73 -1.83
H 0.78 -2.13 -0.23
H -0.16 1.64 -2.11
H -0.78 0.13 -2.80
H 0.95 0.49 -2.88
H 1.31 1.58 -0.05
H 2.37 0.39 -0.80
H 1.65 0.04 0.77
H -1.85 -0.28 -0.66
H -1.15 1.14 0.08
H -1.15 -1.75 1.14
H -0.87 -0.84 3.32
H -0.59 1.94 1.93

Vibrational wavenumbers, cm⁻¹: 34, 64, 136, 188, 206, 238, 280, 288, 310, 339, 373, 390, 408, 454, 507, 623, 719, 807, 913, 929, 951, 954, 962, 991, 1010, 1032, 1053, 1059, 1127, 1206, 1238, 1260, 1280, 1323, 1340, 1394, 1404, 1404, 1431, 1453, 1487, 1490, 1494, 1496, 1513, 1516, 1524, 1676, 1739, 2968, 3023, 3024, 3027, 3031, 3092, 3098, 3100, 3102, 3105, 3107, 3111, 3150, 3184
Zero-point energy: 5.525 eV
Entropy at 298.15 K (vibrations below 60 cm^-1 counted as 60): 418.8 J/(mol K)
Rotational constants (GHz): 3.117, 0.808, 0.756